Computed enthalpies of isomers (isolated molecules, 298.15 K):

C11H14N6SSi (±0.04 eV):

{"isomer": "C#C/C=C(\\n1cnnc1Sc1ncn[nH]1)[Si](C)(C)C", "relative_enthalpy_ev": 0.898}
{"isomer": "C#CC[Si](C)(C)N(Cc1nnsn1)c1cnccn1", "relative_enthalpy_ev": 0.000}

C19H37N2P (±0.014 eV):

{"isomer": "CN([C@H]1CC[C@H]2CCC[C@@H]2CNC1)[C@@H]1CCCC[C@H]1P(C)C", "relative_enthalpy_ev": 0.143}
{"isomer": "CN([C@H]1CC[C@H]2CCC[C@H]2CNC1)[C@H]1CCCC[C@@H]1P(C)C", "relative_enthalpy_ev": 0.115}
{"isomer": "CN([C@H]1CC[C@H]2CCC[C@@H]2CNC1)[C@H]1CCCC[C@H]1P(C)C", "relative_enthalpy_ev": 0.038}
{"isomer": "CN([C@H]1CC[C@H]2CCC[C@@H]2CNC1)[C@H]1CCCC[C@@H]1P(C)C", "relative_enthalpy_ev": 0.000}

C10H11NO3 (±0.01 eV):

{"isomer": "COC/C=C\\c1cccc([N+](=O)[O-])c1", "relative_enthalpy_ev": 0.066}
{"isomer": "COC/C=C/c1cccc([N+](=O)[O-])c1", "relative_enthalpy_ev": 0.000}

C13H20N2 (±0.011 eV):

{"isomer": "CN(C)C/C=C\\c1cccc(N(C)C)c1", "relative_enthalpy_ev": 0.047}
{"isomer": "CN(C)C/C=C/c1cccc(N(C)C)c1", "relative_enthalpy_ev": 0.000}

C4H5ClF3NO (±0.02 eV):

{"isomer": "FC(F)(F)O[N@]1C[C@H]1CCl", "relative_enthalpy_ev": 2.383}
{"isomer": "FC(F)(F)O[C@H]1N[C@@H]1CCl", "relative_enthalpy_ev": 0.993}
{"isomer": "N=C(CCCl)OC(F)(F)F", "relative_enthalpy_ev": 0.000}

C14H28N5O2P (±0.014 eV):

{"isomer": "CO[C@]1(C(C)C)c2onnc2CCCC[C@@]1(N)N(N)P(C)C", "relative_enthalpy_ev": 0.063}
{"isomer": "CO[C@]1(C(C)C)c2onnc2CCCC[C@]1(N)N(N)P(C)C", "relative_enthalpy_ev": 0.000}